# Vibrations, computed (isolated molecules, harmonic)

## CN(C)[C@@H]1NC(=O)[C@@H]1C(F)(F)F, C6H9F3N2O

Harmonic vibrations (cm^-1): 66, 69, 112, 129, 147, 188, 236, 274, 291, 310, 328, 379, 429, 491, 518, 529, 538, 577, 677, 708, 771, 835, 905, 937, 1004, 1026, 1082, 1112, 1131, 1147, 1162, 1186, 1197, 1207, 1254, 1286, 1314, 1369, 1388, 1405, 1447, 1453, 1482, 1493, 1506, 1523, 1541, 1871, 2997, 3019, 3048, 3080, 3090, 3120, 3120, 3146, 3610
Zero-point energy: 420 kJ/mol
Entropy at 298.15 K (vibrations below 60 cm^-1 counted as 60): 443.8 J/(mol K)
Rotational constants (GHz): 1.190, 0.914, 0.649

## CN(C)[C@@H]1NC(=O)[C@H]1C(F)(F)F, C6H9F3N2O

Harmonic vibrations (cm^-1): 50, 58, 80, 111, 150, 185, 252, 258, 303, 307, 354, 390, 414, 460, 522, 530, 550, 585, 613, 742, 766, 875, 910, 956, 1002, 1048, 1070, 1083, 1126, 1148, 1168, 1184, 1195, 1214, 1245, 1288, 1306, 1342, 1388, 1398, 1433, 1446, 1479, 1493, 1509, 1512, 1528, 1872, 2967, 2969, 3078, 3086, 3093, 3133, 3137, 3143, 3621
Zero-point energy: 419 kJ/mol
Entropy at 298.15 K (vibrations below 60 cm^-1 counted as 60): 450.1 J/(mol K)
Rotational constants (GHz): 1.249, 0.799, 0.586

## CN(C)[C@@H]1NC(=O)[C@@H]1C1CCC1, C9H16N2O

Harmonic vibrations (cm^-1): 51, 72, 93, 102, 134, 194, 204, 244, 268, 296, 352, 360, 416, 419, 494, 532, 555, 644, 728, 754, 788, 817, 877, 911, 929, 938, 944, 970, 1001, 1010, 1050, 1068, 1104, 1121, 1124, 1161, 1182, 1191, 1204, 1210, 1234, 1251, 1259, 1266, 1280, 1284, 1313, 1317, 1343, 1379, 1393, 1398, 1440, 1472, 1485, 1492, 1495, 1501, 1511, 1518, 1520, 1848, 2920, 2934, 2945, 3054, 3064, 3066, 3068, 3078, 3089, 3090, 3119, 3130, 3136, 3139, 3140, 3612
Zero-point energy: 647 kJ/mol
Entropy at 298.15 K (vibrations below 60 cm^-1 counted as 60): 454.6 J/(mol K)
Rotational constants (GHz): 1.317, 0.766, 0.580

## CN(C)[C@@H]1NC(=O)[C@H]1Cl, C5H9ClN2O

Harmonic vibrations (cm^-1): 56, 77, 136, 199, 232, 254, 260, 316, 379, 397, 462, 527, 549, 635, 748, 843, 897, 947, 1000, 1048, 1072, 1086, 1126, 1164, 1179, 1191, 1236, 1259, 1293, 1341, 1387, 1427, 1445, 1477, 1493, 1508, 1512, 1528, 1872, 2964, 2968, 3076, 3084, 3091, 3132, 3141, 3141, 3622
Zero-point energy: 381 kJ/mol
Entropy at 298.15 K (vibrations below 60 cm^-1 counted as 60): 402.9 J/(mol K)
Rotational constants (GHz): 1.875, 1.100, 0.787